Acidities, calculated (isolated molecules, 298.15 K, ±2 kJ/mol):

CC(=O)C(=C=O)Cc1ccncc1

ion formed	atom	deprotonation enthalpy (kJ/mol)
[CH2-]C(=O)C(=C=O)Cc1ccncc1	C	1490.4

C=Cc1c[nH]c2cc(-c3ccccc3)ccc12

ion formed	atom	deprotonation enthalpy (kJ/mol)
C=Cc1c[n-]c2cc(-c3ccccc3)ccc12	N	1423.0

NN1CCC(C(F)(F)F)C1

ion formed	atom	deprotonation enthalpy (kJ/mol)
[NH-]N1CCC(C(F)(F)F)C1	N	1606.2

CC(=O)Nc1ccc([N+](=O)[O-])o1

ion formed	atom	deprotonation enthalpy (kJ/mol)
CC(=O)[N-]c1ccc([N+](=O)[O-])o1	N	1364.6
[CH2-]C(=O)Nc1ccc([N+](=O)[O-])o1	C	1466.4

CSc1cccc2cc(-c3ccccc3)[nH]c12

ion formed	atom	deprotonation enthalpy (kJ/mol)
CSc1cccc2cc(-c3ccccc3)[n-]c12	N	1422.6

Sc1cc(Br)n[nH]1

ion formed	atom	deprotonation enthalpy (kJ/mol)
[S-]c1cc(Br)n[nH]1	S	1359.2
Sc1cc(Br)n[n-]1	N	1412.2